**Reaction energies, computed (isolated molecules, 298.15 K, ±0.7 kcal/mol)**

| reaction | heat of reaction (kcal/mol) |
| --- | --- |
| CC(=O)OCC#CCC(N)=O + methane, C -> CC#CCC(N)=O + methyl acetate, COC(C)=O | 3.3 |
| CC(=O)OCC#CCC(N)=O + chlorine, ClCl -> CC(=O)OCC#CC(Cl)C(N)=O + hydrogen chloride, Cl | -22.1 |
| CC(=O)OCC#CCC1CC1 + hydrogen, [H][H] -> CC(=O)OCC=CCC1CC1 | -41.1 |
| CC(=O)OCC#CCC1CC1 + water, O -> acetic acid, CC(=O)O + OCC#CCC1CC1 | 3.6 |
| CC(=O)OCC#CCC=O + water, O -> acetic acid, CC(=O)O + O=CCC#CCO | 3.2 |
| CC(=O)OCC#CCC=O + methanol, CO -> COC(O)CC#CCOC(C)=O | -13.8 |
| CC(=O)OCC#CCCN + methane, C -> C#CCOC(C)=O + CCCN | 8.6 |
| CC(=O)OCC#CCCN + chlorine, ClCl -> CC(=O)OCC#CCC(N)Cl + hydrogen chloride, Cl | -36.6 |
| CC(=O)OCC#CCCO -> C=CC#CCOC(C)=O + water, O | 9.8 |
| CC(=O)OCC#CCCO + chlorine, ClCl -> O=C(CCl)OCC#CCCO + hydrogen chloride, Cl | -21.0 |
| CC(=O)OCC#CCCc1ccccc1 + water, O -> acetic acid, CC(=O)O + OCC#CCCc1ccccc1 | 4.4 |
| CC(=O)OCC#CCCc1ccccc1 + chlorine, ClCl -> CC(=O)OCC#CCCc1ccccc1Cl + hydrogen chloride, Cl | -28.0 |
| CC(=O)OCC#CCS + chlorine, ClCl -> CC(=O)OCC#CC(S)Cl + hydrogen chloride, Cl | -24.6 |
| CC(=O)OCC#CCS + methane, C -> C#CCS + ethyl acetate, CCOC(C)=O | 2.5 |
| CC(C)(C)CC#CCC#N + water, O -> CC(C)(C)CC#CCC(N)=O | -21.6 |
| CC(C)(C)CC#CCC#N + methane, C -> ethane, CC + CC(C)CC#CCC#N | 5.6 |
| CC(C)(C)CC#CCC(C)(C)C + chlorine, ClCl -> CC(C)(C)CC#CCC(C)(C)CCl + hydrogen chloride, Cl | -29.3 |
| CC(C)(C)CC#CCC(C)(C)C + methane, C -> C#CCC(C)(C)C + CCC(C)(C)C | 8.7 |
| CC(C)(C)CC#CCC(F)(F)F + chlorine, ClCl -> CC(C)(C)C(Cl)C#CCC(F)(F)F + hydrogen chloride, Cl | -26.6 |
| CC(C)(C)CC#CCC(F)(F)F + methane, C -> isobutane, CC(C)C + CCC#CCC(F)(F)F | 6.4 |
| CC(C)(C)CC#CCC1CC1 + hydrogen, [H][H] -> CC(C)CC#CCC(C)(C)C | -38.0 |
| CC(C)(C)CC#CCC1CC1 + chlorine, ClCl -> CC(C)(C)CC#CC(Cl)C1CC1 + hydrogen chloride, Cl | -28.4 |
| CC(C)(C)CC#CCC=O + hydrogen, [H][H] -> CC(C)(C)CC=CCC=O | -38.4 |
| CC(C)(C)CC#CCC=O + chlorine, ClCl -> CC(C)(C)C(Cl)C#CCC=O + hydrogen chloride, Cl | -27.1 |